**Enthalpies of homolysis (computed, isolated molecules, 298.15 K, ±0.5 kcal/mol)**

**O=CCCC(F)Cl**

{"bond": "C-C", "radicals_formed": "[CH]=O + [CH2]CC(F)Cl", "enthalpy_of_homolysis_kcal_per_mol": 84.3}
{"bond": "C-C", "radicals_formed": "[CH2]C=O + [CH2]C(F)Cl", "enthalpy_of_homolysis_kcal_per_mol": 84.4}
{"bond": "C-Cl", "radicals_formed": "O=CCC[CH]F + [Cl]", "enthalpy_of_homolysis_kcal_per_mol": 86.2}
{"bond": "C-H", "radicals_formed": "O=[C]CCC(F)Cl + [H]", "enthalpy_of_homolysis_kcal_per_mol": 90.2}
{"bond": "C-H", "radicals_formed": "O=C[CH]CC(F)Cl + [H]", "enthalpy_of_homolysis_kcal_per_mol": 92.1}
{"bond": "C-C", "radicals_formed": "[CH2]CC=O + F[CH]Cl", "enthalpy_of_homolysis_kcal_per_mol": 92.7}
{"bond": "C-H", "radicals_formed": "O=CCC[C](F)Cl + [H]", "enthalpy_of_homolysis_kcal_per_mol": 98.9}
{"bond": "C-H", "radicals_formed": "O=CC[CH]C(F)Cl + [H]", "enthalpy_of_homolysis_kcal_per_mol": 100.1}
{"bond": "C-F", "radicals_formed": "O=CCC[CH]Cl + [F]", "enthalpy_of_homolysis_kcal_per_mol": 112.2}

**CC(=O)C1CCC(=O)C(CO)C1**

{"bond": "C-C", "radicals_formed": "CC(=O)C1C[CH]C(=O)CC1 + [CH2]O", "enthalpy_of_homolysis_kcal_per_mol": 81.5}
{"bond": "C-C", "radicals_formed": "C[C]=O + O=C1CC[CH]CC1CO", "enthalpy_of_homolysis_kcal_per_mol": 81.8}
{"bond": "C-C", "radicals_formed": "[CH3] + O=[C]C1CCC(=O)C(CO)C1", "enthalpy_of_homolysis_kcal_per_mol": 83.9}
{"bond": "C-H", "radicals_formed": "CC(=O)[C]1CCC(=O)C(CO)C1 + [H]", "enthalpy_of_homolysis_kcal_per_mol": 89.1}
{"bond": "C-H", "radicals_formed": "CC(=O)C1CCC(=O)[C](CO)C1 + [H]", "enthalpy_of_homolysis_kcal_per_mol": 89.6}
{"bond": "C-H", "radicals_formed": "CC(=O)C1C[CH]C(=O)C(CO)C1 + [H]", "enthalpy_of_homolysis_kcal_per_mol": 91.0}
{"bond": "C-H", "radicals_formed": "CC(=O)C1CCC(=O)C([CH]O)C1 + [H]", "enthalpy_of_homolysis_kcal_per_mol": 95.2}
{"bond": "C-H", "radicals_formed": "[CH2]C(=O)C1CCC(=O)C(CO)C1 + [H]", "enthalpy_of_homolysis_kcal_per_mol": 96.1}
{"bond": "C-O", "radicals_formed": "[CH2]C1CC(C(C)=O)CCC1=O + [OH]", "enthalpy_of_homolysis_kcal_per_mol": 96.9}
{"bond": "C-H", "radicals_formed": "CC(=O)C1[CH]C(CO)C(=O)CC1 + [H]", "enthalpy_of_homolysis_kcal_per_mol": 99.2}
{"bond": "C-H", "radicals_formed": "CC(=O)C1[CH]CC(=O)C(CO)C1 + [H]", "enthalpy_of_homolysis_kcal_per_mol": 99.2}
{"bond": "O-H", "radicals_formed": "CC(=O)C1CCC(=O)C(C[O])C1 + [H]", "enthalpy_of_homolysis_kcal_per_mol": 108.3}

**O=[N+]([O-])c1nsnc1CO**

{"bond": "C-N", "radicals_formed": "O=[N+][O-] + OCc1[c]nsn1", "enthalpy_of_homolysis_kcal_per_mol": 67.1}
{"bond": "C-H", "radicals_formed": "O=[N+]([O-])c1nsnc1[CH]O + [H]", "enthalpy_of_homolysis_kcal_per_mol": 80.6}
{"bond": "C-O", "radicals_formed": "[CH2]c1nsnc1[N+](=O)[O-] + [OH]", "enthalpy_of_homolysis_kcal_per_mol": 84.1}
{"bond": "C-C", "radicals_formed": "O=[N+]([O-])c1[c]nsn1 + [CH2]O", "enthalpy_of_homolysis_kcal_per_mol": 104.4}
{"bond": "O-H", "radicals_formed": "[O]Cc1nsnc1[N+](=O)[O-] + [H]", "enthalpy_of_homolysis_kcal_per_mol": 108.1}